Bond dissociation enthalpy by substituent (calculated, gas phase, 298.15 K, ±3 kJ/mol):

substituent	molecule	product	bond dissociation enthalpy (kJ/mol)
acetamido	CC(=O)Nc1cccc(C(=O)NCCO)c1	CC(=O)Nc1cccc([C]=O)c1 + [NH]CCO	406.4
ethynyl	C#Cc1cccc(C(=O)NCCO)c1	C#Cc1cccc([C]=O)c1 + [NH]CCO	405.1
hydroxy	O=C(NCCO)c1cccc(O)c1	O=[C]c1cccc(O)c1 + [NH]CCO	405.3
carbamoyl	NC(=O)c1cccc(C(=O)NCCO)c1	NC(=O)c1cccc([C]=O)c1 + [NH]CCO	406.8
tert-butyl	CC(C)(C)c1cccc(C(=O)NCCO)c1	CC(C)(C)c1cccc([C]=O)c1 + [NH]CCO	404.1
carboxy	O=C(O)c1cccc(C(=O)NCCO)c1	O=[C]c1cccc(C(=O)O)c1 + [NH]CCO	406.6
trifluoromethyl	O=C(NCCO)c1cccc(C(F)(F)F)c1	O=[C]c1cccc(C(F)(F)F)c1 + [NH]CCO	406.3
H	O=C(NCCO)c1ccccc1	O=[C]c1ccccc1 + [NH]CCO	403.3